Boat cut from magnesium oxide, Mg14O14, heated, 1.5 ps at each temperature, calculated:

temperature (K): 300, 700, 1100, 1600, 2200
bonds left from before heating: 98%, 90%, 79%, 67%, 55%
pieces: 1, 1, 1, 1, 1
outcome: bends but holds, bends but holds, rearranges, loses its order and draws into a ball, loses its order and draws into a ball


Boat cut from zinc oxide, Zn11O11, heated, 1.5 ps at each temperature:

temperature (K),bonds left from before heating,pieces,outcome
300,96%,1,bends but holds
700,96%,1,bends but holds
1100,93%,1,bends but holds
1600,85%,1,bends but holds
2200,74%,1,rearranges


Bracelet cut from potassium bromide, K25Br25:

Root-mean-square spreads of the atoms along three axes (Å): as cut 7.3 × 6.7 × 1.7, relaxed 6.6 × 2.9 × 1.8

Energy released: 20.5 eV, ±2%


Windmill cut from magnesium oxide, Mg18O18, heated, 1.5 ps at each temperature:

| temperature (K) | bonds left from before heating | pieces | outcome |
| --- | --- | --- | --- |
| 300 | 97% | 1 | bends but holds |
| 700 | 92% | 1 | bends but holds |
| 1100 | 88% | 1 | bends but holds |
| 1600 | 89% | 1 | bends but holds |
| 2200 | 67% | 1 | loses its order |